Reaction enthalpies from bond strengths (calculated, gas phase, 298.15 K, bond dissociation enthalpies in kJ/mol, ±2 kJ/mol):

COOCN(C)C + ClCl (chlorine) -> COOCN(C)CCl + Cl (hydrogen chloride): ΔH -138 kJ/mol
  broken: C-H in COOCN(C)C 388, Cl-Cl in ClCl (chlorine) 242
  formed: C-Cl in COOCN(C)CCl 337, H-Cl in Cl (hydrogen chloride) 431

COOCP(C)C + N (ammonia) -> CP(C)CN + COO (methyl hydroperoxide): ΔH 22 kJ/mol
  broken: C-O in COOCP(C)C 261, N-H in N (ammonia) 449
  formed: C-N in CP(C)CN 331, O-H in COO (methyl hydroperoxide) 357